Computed bonds broken and formed (gas phase, 298.15 K, bond dissociation enthalpies in kcal/mol, ±0.5 kcal/mol)

CSC(Cl)CCOC(F)(F)F + ClCl → Cl + FC(F)(F)OCCC(Cl)SCCl: ΔH -26.1 kcal/mol
  broken: H-C in CSC(Cl)CCOC(F)(F)F 95.5, Cl-Cl in ClCl 57.8
  formed: H-Cl in Cl 103.0, C-Cl in FC(F)(F)OCCC(Cl)SCCl 76.4

CSC(Cl)CCc1ccc(C)cc1 + OO → CSC(Cl)CCO + Cc1ccc(O)cc1: ΔH -51.1 kcal/mol
  broken: C-C in CSC(Cl)CCc1ccc(C)cc1 104.4, O-O in OO 50.1
  formed: C-O in CSC(Cl)CCO 94.4, C-O in Cc1ccc(O)cc1 111.2

C[Si](C)(C)C(Cl)CCC1CO1 + Cl → ClC1CO1 + CCC(Cl)[Si](C)(C)C: ΔH 9.0 kcal/mol
  broken: C-C in C[Si](C)(C)C(Cl)CCC1CO1 96.9, Cl-H in Cl 103.0
  formed: C-Cl in ClC1CO1 89.2, C-H in CCC(Cl)[Si](C)(C)C 101.7

C[Si](C)(C)C(Cl)CCS + CCl → CCS + C[Si](C)(C)C(Cl)CCl: ΔH 0.7 kcal/mol
  broken: C-C in C[Si](C)(C)C(Cl)CCS 82.7, C-Cl in CCl 83.6
  formed: C-C in CCS 83.7, C-Cl in C[Si](C)(C)C(Cl)CCl 81.9

C[Si](C)(C)CCC(Cl)C1CO1 + F → FC1CO1 + C[Si](C)(C)CCCCl: ΔH 11.0 kcal/mol
  broken: C-C in C[Si](C)(C)CCC(Cl)C1CO1 94.8, F-H in F 136.3
  formed: C-F in FC1CO1 122.3, C-H in C[Si](C)(C)CCCCl 97.8